Bond dissociation enthalpy by substituent (computed, isolated molecules, 298.15 K, ±1.9 kJ/mol)

substituent: molecule | product | bond dissociation enthalpy (kJ/mol)
phenyl: Fc1ccc(-c2ccccc2)s1 | Fc1c[c]c(-c2ccccc2)s1 + [H] | 480
4-chlorophenyl: Fc1ccc(-c2ccc(Cl)cc2)s1 | Fc1c[c]c(-c2ccc(Cl)cc2)s1 + [H] | 480
4-pyridyl: Fc1ccc(-c2ccncc2)s1 | Fc1c[c]c(-c2ccncc2)s1 + [H] | 481
isopropyl: CC(C)c1ccc(F)s1 | CC(C)c1[c]cc(F)s1 + [H] | 482
methoxymethyl: COCc1ccc(F)s1 | COCc1[c]cc(F)s1 + [H] | 483
H: Fc1cccs1 (2-fluorothiophene) | Fc1c[c]cs1 + [H] | 483
propargyl: C#CCc1ccc(F)s1 | C#CCc1[c]cc(F)s1 + [H] | 483
vinyl: C=Cc1ccc(F)s1 | C=Cc1[c]cc(F)s1 + [H] | 484
methylsulfinyl: CS(=O)c1ccc(F)s1 | CS(=O)c1[c]cc(F)s1 + [H] | 484
amino: Nc1ccc(F)s1 | Nc1[c]cc(F)s1 + [H] | 485
methylthio: CSc1ccc(F)s1 | CSc1[c]cc(F)s1 + [H] | 485
ethynyl: C#Cc1ccc(F)s1 | C#Cc1[c]cc(F)s1 + [H] | 488
bromo: Fc1ccc(Br)s1 | Fc1c[c]c(Br)s1 + [H] | 489
methoxycarbonyl: COC(=O)c1ccc(F)s1 | COC(=O)c1[c]cc(F)s1 + [H] | 489
chloro: Fc1ccc(Cl)s1 | Fc1c[c]c(Cl)s1 + [H] | 490
fluoro: Fc1ccc(F)s1 | Fc1[c]cc(F)s1 + [H] | 493